Conformers of F[C@]12CCCC[C@@H]1CCN2 (calculated, gas phase, atoms numbered as in the SMILES, hydrogens last, from a machine-learned potential, ±0.004 eV)

conformer: shape, relative energy (eV)
1: F1 on C2 axial; N10 on C2 equatorial; C8 on C7 equatorial, 0.000
2: F1 on C2 axial; N10 on C2 equatorial; C8 on C7 equatorial, 0.126
3: differs in other angles, 0.236